Calculated vibrations (isolated molecules, harmonic):

OCCCOCS, C4H10O2S:

Vibrational wavenumbers, cm⁻¹: 35, 60, 114, 181, 230, 251, 258, 319, 375, 473, 560, 687, 788, 804, 892, 946, 998, 1061, 1086, 1112, 1134, 1150, 1220, 1257, 1286, 1308, 1332, 1349, 1396, 1434, 1458, 1470, 1482, 1526, 1529, 2709, 3019, 3021, 3030, 3050, 3067, 3073, 3105, 3142, 3866
Zero-point energy: 89.6 kcal/mol
Entropy at 298.15 K (vibrations below 60 cm^-1 counted as 60): 393.8 J/(mol K)
Rotational constants (GHz): 6.275, 0.808, 0.778

CC[C@@H](N)C(=O)OCOC, C6H13NO3:

Vibrational wavenumbers, cm⁻¹: 40, 48, 76, 101, 122, 178, 188, 200, 234, 257, 307, 354, 394, 460, 516, 597, 664, 763, 802, 848, 890, 947, 967, 986, 1025, 1057, 1112, 1135, 1173, 1179, 1186, 1218, 1247, 1258, 1296, 1345, 1352, 1381, 1417, 1425, 1443, 1477, 1489, 1501, 1507, 1512, 1517, 1520, 1677, 1807, 3017, 3036, 3057, 3058, 3071, 3088, 3099, 3117, 3122, 3156, 3168, 3506, 3580
Zero-point energy: 124.8 kcal/mol
Entropy at 298.15 K (vibrations below 60 cm^-1 counted as 60): 451.7 J/(mol K)
Rotational constants (GHz): 2.066, 0.891, 0.736

O=S(=O)(Nc1nnon1)c1ncco1, C4H3N5O4S:

Vibrational wavenumbers, cm⁻¹: 25, 33, 56, 114, 139, 169, 281, 295, 331, 361, 389, 424, 471, 571, 620, 637, 644, 715, 751, 772, 786, 813, 882, 901, 926, 946, 956, 1053, 1098, 1109, 1134, 1159, 1206, 1256, 1272, 1368, 1403, 1465, 1519, 1530, 1579, 1642, 3282, 3311, 3594
Zero-point energy: 62.9 kcal/mol
Entropy at 298.15 K (vibrations below 60 cm^-1 counted as 60): 449.7 J/(mol K)
Rotational constants (GHz): 1.015, 0.531, 0.421

C[Si](C)(C)Cc1cccc(Oc2ccccc2)c1, C16H20OSi:

Vibrational wavenumbers, cm⁻¹: 6, 20, 30, 50, 69, 81, 147, 155, 159, 167, 172, 204, 207, 218, 224, 239, 278, 303, 342, 413, 420, 453, 492, 522, 575, 588, 605, 624, 648, 671, 676, 687, 704, 706, 711, 711, 745, 771, 782, 807, 817, 842, 849, 862, 873, 877, 894, 904, 919, 971, 982, 986, 1000, 1016, 1019, 1043, 1087, 1094, 1130, 1169, 1171, 1175, 1182, 1191, 1251, 1285, 1287, 1292, 1297, 1306, 1327, 1343, 1349, 1453, 1456, 1457, 1461, 1469, 1470, 1474, 1477, 1490, 1523, 1528, 1631, 1638, 1650, 1652, 3025, 3025, 3026, 3028, 3080, 3105, 3106, 3109, 3110, 3112, 3115, 3175, 3182, 3183, 3191, 3194, 3201, 3207, 3212, 3213
Zero-point energy: 196.7 kcal/mol
Entropy at 298.15 K (vibrations below 60 cm^-1 counted as 60): 590.2 J/(mol K)
Rotational constants (GHz): 0.541, 0.252, 0.192

CO[C@@H](C=O)/C=C\Br, C5H7BrO2:

Vibrational wavenumbers, cm⁻¹: 30, 75, 108, 130, 180, 195, 264, 328, 427, 464, 542, 641, 665, 754, 859, 947, 1002, 1059, 1115, 1156, 1186, 1226, 1226, 1305, 1343, 1366, 1402, 1481, 1499, 1516, 1671, 1788, 2964, 2990, 3013, 3080, 3152, 3170, 3229
Zero-point energy: 70.8 kcal/mol
Entropy at 298.15 K (vibrations below 60 cm^-1 counted as 60): 408.9 J/(mol K)
Rotational constants (GHz): 2.003, 0.786, 0.634

COC(=O)c1nc2c(o1)C[C@@H](C(C)(C)CO)C2, C12H17NO4:

Vibrational wavenumbers, cm⁻¹: 27, 40, 58, 86, 100, 127, 151, 169, 177, 193, 229, 240, 248, 257, 269, 285, 302, 321, 348, 383, 396, 446, 486, 540, 568, 591, 650, 673, 728, 734, 793, 803, 848, 851, 928, 946, 955, 964, 980, 1000, 1010, 1016, 1045, 1064, 1090, 1144, 1165, 1175, 1185, 1191, 1202, 1219, 1228, 1242, 1253, 1264, 1301, 1318, 1327, 1352, 1376, 1392, 1404, 1421, 1440, 1453, 1477, 1491, 1492, 1497, 1506, 1507, 1508, 1515, 1521, 1527, 1557, 1677, 1792, 2999, 3034, 3036, 3039, 3048, 3055, 3066, 3075, 3100, 3103, 3107, 3107, 3121, 3126, 3148, 3185, 3862
Zero-point energy: 177.9 kcal/mol
Entropy at 298.15 K (vibrations below 60 cm^-1 counted as 60): 551.0 J/(mol K)
Rotational constants (GHz): 1.495, 0.187, 0.178